Geometry of C=C[C@@H]1CCCC[C@@H]1O, C8H14O, calculated (isolated molecules, Å, at the energy minimum)

Rotational constants (GHz): 2.642, 1.337, 1.067

23
C=C[C@@H]1CCCC[C@@H]1O
H -0.5333 0.8293 1.4436
C -1.4370 -1.3717 0.0965
H 0.5797 -1.3769 2.0087
C -0.1337 -2.1613 0.1357
H 1.9759 2.1423 -0.8130
H -2.1678 -1.8609 -0.5481
H 1.8526 -1.9939 0.9701
H -0.3174 -3.1574 0.5399
C -1.2226 0.0463 -0.4032
O -0.8477 -0.0455 -1.7715
H -2.1618 0.6062 -0.3187
C -0.0109 2.1803 -0.0893
H -0.8989 2.7976 0.0140
H 0.2368 -2.2875 -0.8830
H 1.0546 3.7249 -1.0391
C 1.0620 2.7049 -0.6833
H -1.8678 -1.3186 1.1001
H 1.8961 0.4963 1.0429
C -0.1453 0.7750 0.4190
H -0.5330 0.8203 -2.0483
C 1.1529 -0.0246 0.4367
C 0.9163 -1.4345 0.9687
H 1.5502 -0.0906 -0.5785